## Vibrations, computed (isolated molecules, harmonic)

### CC(=O)[C@@H]1CSC[C@H](C(N)=O)C1, C8H13NO2S

Vibrational wavenumbers, cm⁻¹: 21, 40, 98, 109, 113, 124, 188, 201, 211, 277, 286, 300, 355, 366, 455, 503, 574, 584, 600, 634, 719, 766, 811, 832, 845, 878, 895, 951, 956, 998, 1026, 1074, 1091, 1106, 1115, 1138, 1185, 1225, 1253, 1259, 1286, 1303, 1326, 1355, 1369, 1380, 1402, 1424, 1469, 1471, 1473, 1485, 1500, 1627, 1764, 1769, 3026, 3036, 3040, 3044, 3051, 3066, 3092, 3109, 3115, 3122, 3164, 3606, 3750
Zero-point energy: 543 kJ/mol
Entropy at 298.15 K (vibrations below 60 cm^-1 counted as 60): 476.8 J/(mol K)
Rotational constants (GHz): 1.080, 0.549, 0.416

### CC(=O)[C@@H]1CSCC[C@H]1F, C7H11FOS

Vibrational wavenumbers, cm⁻¹: 40, 94, 139, 150, 165, 253, 257, 280, 333, 379, 433, 447, 538, 586, 612, 695, 773, 800, 848, 894, 957, 971, 1017, 1022, 1058, 1070, 1087, 1123, 1171, 1184, 1229, 1244, 1273, 1314, 1334, 1343, 1356, 1394, 1398, 1414, 1472, 1474, 1479, 1483, 1492, 1772, 3042, 3044, 3047, 3050, 3060, 3068, 3102, 3114, 3117, 3118, 3166
Zero-point energy: 453 kJ/mol
Entropy at 298.15 K (vibrations below 60 cm^-1 counted as 60): 417.6 J/(mol K)
Rotational constants (GHz): 1.777, 0.843, 0.661

### CC(=O)C1CSCSC1, C6H10OS2

Vibrational wavenumbers, cm⁻¹: 56, 114, 122, 186, 224, 279, 289, 327, 363, 436, 469, 550, 646, 684, 695, 699, 778, 793, 826, 847, 918, 974, 1006, 1047, 1091, 1136, 1201, 1202, 1210, 1225, 1277, 1320, 1335, 1364, 1395, 1435, 1451, 1467, 1483, 1489, 1772, 2977, 3041, 3042, 3044, 3050, 3112, 3115, 3131, 3133, 3164
Zero-point energy: 401 kJ/mol
Entropy at 298.15 K (vibrations below 60 cm^-1 counted as 60): 403.3 J/(mol K)
Rotational constants (GHz): 1.584, 1.131, 0.822

### CC(=O)[C@@H]1Cc2cccc([C@H](O)c3c[nH]c4ccc(C)cc34)c2N1, C20H20N2O2

Vibrational wavenumbers, cm⁻¹: 18, 33, 47, 54, 67, 70, 99, 111, 116, 139, 150, 160, 210, 244, 245, 259, 279, 302, 312, 324, 338, 385, 405, 430, 438, 451, 468, 500, 511, 541, 544, 556, 590, 595, 626, 636, 653, 696, 719, 745, 759, 773, 780, 782, 804, 806, 831, 838, 852, 893, 897, 922, 938, 944, 952, 965, 977, 982, 1002, 1016, 1055, 1063, 1066, 1072, 1089, 1117, 1119, 1156, 1175, 1178, 1205, 1211, 1220, 1235, 1251, 1259, 1272, 1284, 1306, 1311, 1317, 1336, 1343, 1361, 1363, 1387, 1394, 1413, 1417, 1446, 1461, 1477, 1479, 1483, 1490, 1494, 1498, 1506, 1519, 1531, 1593, 1630, 1650, 1656, 1674, 1768, 3014, 3035, 3040, 3047, 3053, 3098, 3103, 3122, 3124, 3158, 3169, 3175, 3178, 3192, 3196, 3210, 3265, 3520, 3688, 3827
Zero-point energy: 947 kJ/mol
Entropy at 298.15 K (vibrations below 60 cm^-1 counted as 60): 635.0 J/(mol K)
Rotational constants (GHz): 0.407, 0.163, 0.133

### CC(=O)[C@@H]1Cc2nn[nH]c2CC[C@@H]1S(N)(=O)=O, C9H14N4O3S

Vibrational wavenumbers, cm⁻¹: 38, 78, 81, 90, 146, 173, 184, 200, 205, 225, 252, 274, 296, 319, 330, 377, 393, 416, 456, 475, 504, 521, 552, 588, 601, 630, 659, 674, 685, 720, 743, 778, 817, 853, 895, 921, 964, 997, 1007, 1020, 1030, 1063, 1074, 1090, 1116, 1128, 1165, 1184, 1193, 1222, 1229, 1246, 1257, 1276, 1291, 1321, 1336, 1364, 1377, 1383, 1395, 1397, 1410, 1416, 1471, 1486, 1488, 1489, 1498, 1533, 1562, 1645, 1761, 3025, 3031, 3032, 3041, 3044, 3069, 3086, 3113, 3115, 3129, 3165, 3524, 3646, 3659
Zero-point energy: 650 kJ/mol
Entropy at 298.15 K (vibrations below 60 cm^-1 counted as 60): 516.8 J/(mol K)
Rotational constants (GHz): 0.837, 0.316, 0.271

### CC(=O)[C@@H]1Cc2nn[nH]c2CC[C@H]1S(N)(=O)=O, C9H14N4O3S

Vibrational wavenumbers, cm⁻¹: 44, 58, 80, 84, 132, 138, 152, 205, 211, 220, 245, 273, 285, 300, 312, 365, 374, 412, 462, 466, 513, 532, 561, 580, 592, 629, 659, 682, 692, 720, 755, 782, 831, 864, 900, 925, 955, 974, 1007, 1020, 1052, 1058, 1066, 1088, 1094, 1142, 1168, 1186, 1195, 1208, 1218, 1245, 1250, 1273, 1284, 1316, 1338, 1346, 1384, 1386, 1399, 1402, 1411, 1412, 1473, 1484, 1487, 1498, 1512, 1526, 1594, 1644, 1764, 3038, 3042, 3043, 3052, 3069, 3081, 3086, 3113, 3116, 3117, 3163, 3532, 3642, 3660
Zero-point energy: 650 kJ/mol
Entropy at 298.15 K (vibrations below 60 cm^-1 counted as 60): 525.2 J/(mol K)
Rotational constants (GHz): 0.799, 0.311, 0.282